Bond dissociation enthalpies, computed (isolated molecules, 298.15 K, ±0.4 kcal/mol)

**CCCC1CCC1**

| bond | radicals formed | bond dissociation enthalpy (kcal/mol) |
| --- | --- | --- |
| C-H | [CH2]CCC1CCC1 + [H] | 101.3 |
| C-H | CCCC1[CH]CC1 + [H] | 100.3 |
| C-H | CCCC1C[CH]C1 + [H] | 100.0 |
| C-H | C[CH]CC1CCC1 + [H] | 98.7 |
| C-H | CC[CH]C1CCC1 + [H] | 98.5 |
| C-H | CCC[C]1CCC1 + [H] | 98.4 |
| C-C | [CH2]CC + [CH]1CCC1 | 90.1 |
| C-C | [CH3] + [CH2]CC1CCC1 | 89.4 |
| C-C | [CH2]C + [CH2]C1CCC1 | 87.7 |

**CCCC=O**

| bond | radicals formed | bond dissociation enthalpy (kcal/mol) |
| --- | --- | --- |
| C-H | [CH2]CCC=O + [H] | 101.5 |
| C-H | C[CH]CC=O + [H] | 98.8 |
| C-H | CC[CH]C=O + [H] | 90.7 |
| C-C | [CH3] + [CH2]CC=O | 89.4 |
| C-H | CCC[C]=O + [H] | 89.1 |
| C-C | [CH2]CC + [CH]=O | 83.7 |
| C-C | [CH2]C + [CH2]C=O | 82.2 |